**Bonds broken and formed, computed (isolated molecules, 298.15 K, bond dissociation enthalpies in kcal/mol, from a machine-learned potential, ±0.5 kcal/mol)**

C#CC1CCC(N)C1 + BrBr (bromine) -> C#CC1CCC(Br)C1 + NBr: ΔH 9.0 kcal/mol
  broken: C-N in C#CC1CCC(N)C1 84.0, Br-Br in BrBr (bromine) 46.0
  formed: C-Br in C#CC1CCC(Br)C1 68.9, N-Br in NBr 52.1

C#CCC1CCCC1 (propargylcyclopentane) + [H][H] (hydrogen) -> C#CC (propyne) + C1CCCC1 (cyclopentane): ΔH -8.0 kcal/mol
  broken: C-C in C#CCC1CCCC1 (propargylcyclopentane) 75.5, H-H in [H][H] (hydrogen) 104.1
  formed: C-H in C#CC (propyne) 91.5, C-H in C1CCCC1 (cyclopentane) 96.1

C=CC1CCC(Br)C1 + O (water) -> C=CC1CCC(O)C1 + Br (hydrogen bromide): ΔH 7.4 kcal/mol
  broken: C-Br in C=CC1CCC(Br)C1 68.9, O-H in O (water) 118.6
  formed: C-O in C=CC1CCC(O)C1 92.9, Br-H in Br (hydrogen bromide) 87.2